Isomers (calculated, gas phase, 298.15 K, ±0.2 kcal/mol)

C9H12O3

isomer: ΔH relative to the lowest isomer listed (kcal/mol)
- O=C(/C=C\[C@H](O)C1CC1)[C@@H]1CO1: 1.0
- O=C(/C=C/[C@H](O)C1CC1)[C@@H]1CO1: 0.1
- O=C(/C=C/[C@H](O)C1CC1)[C@H]1CO1: 0.0
- O=C(/C=C\[C@H](O)C1CC1)[C@H]1CO1: 1.3

C6H12OS

- CS[C@H]1CO[C@@H](C)C1: 0.4
- CS[C@H]1CO[C@H](C)C1: 0.0